**Enthalpies of isomers of C16H17NO2 (computed, gas phase, 298.15 K, ±0.04 eV)**

isomer: relative enthalpy (eV)
O=C(O/C=N/[C@@H]1Cc2ccccc21)[C@@H]1CC[C@@H]2C[C@@H]21: 0.000
CO/C(=C(\C)c1ccccc1NO)c1ccccc1: 0.335